Electron affinities of radicals, calculated (isolated molecules, 298.15 K, ±0.5 kcal/mol)

| radical | anion | electron affinity (kcal/mol) |
| --- | --- | --- |
| CC(=O)c1ccccc1[O] | CC(=O)c1ccccc1[O-] | 66.1 |